## Ladder of single atoms of Cl, Na and O, Na5Cl5O6, calculated

Start (Å):
O (0.02, -0.04, -0.02); Cl (0.11, 3.64, 0.13); O (-0.04, 5.58, -0.04); Na (0.01, 7.32, 0.10); Cl (-0.03, 9.20, -0.10); O (-0.12, 11.02, 0.01); Na (3.87, -0.01, 0.03); Cl (3.84, 1.82, 0.03); O (3.92, 3.52, -0.07); Na (3.91, 5.54, -0.05); Cl (3.83, 7.27, -0.03); O (3.87, 9.12, -0.07); Na (3.67, 10.95, -0.06); Cl (2.00, 2.03, -0.06); O (1.81, 5.76, -0.13); Na (1.84, 9.37, 0.05)

Relaxed: Na5Cl5O6
Energy released: 2611 kJ/mol, ±2%

Relaxed positions (Å):
O 3.15 2.34 0.51
Cl 0.56 5.50 -2.19
O 1.33 6.37 -0.85
Na -1.24 5.96 0.12
Cl -1.44 8.66 -0.27
O -1.32 7.85 1.22
Na 4.35 2.80 -1.26
Cl 5.86 4.96 -0.60
O 4.22 5.03 -1.01
Na 2.86 4.52 0.86
Cl 3.67 7.08 2.04
O 3.09 8.18 0.91
Na 3.62 7.14 -0.94
Cl 1.89 1.96 -0.55
O 1.00 5.77 0.38
Na 0.92 7.98 1.34

Heated to 2200 K, 1.5 ps at each temperature: Na5Cl5O4 and O2 (oxygen)

* * *

## Ladder of single atoms of F and Li, Li8F8

Start (Å):
Li -0.00 1.62 -0.03
Li -0.04 3.24 -0.04
Li -0.00 4.67 -0.03
Li -0.03 6.27 0.02
Li 0.07 7.89 0.02
Li 0.13 9.49 -0.06
F 3.39 0.05 -0.03
F 3.37 1.59 -0.06
F 3.36 3.15 -0.01
F 3.44 4.67 0.03
F 3.29 6.35 0.03
F 3.31 8.03 0.07
F 3.39 9.60 -0.04
Li 1.72 1.75 -0.01
F 1.78 4.98 0.07
Li 1.54 8.13 -0.07

Relaxed: Li8F8
Energy released: 1418 kcal/mol, ±2%

Heated to 2200 K, 1.5 ps at each temperature: 2 Li4F4

* * *

## Table of single atoms of Be and O, Be11O11

Start (Å):
O -3.75 -2.40 0.05
Be -1.95 -2.28 0.08
O -0.18 -2.42 -0.05
Be 1.62 -2.39 -0.05
O 3.27 -2.42 0.05
Be 3.69 -0.99 0.04
O 3.65 0.62 0.06
Be 3.67 2.43 -0.03
O 1.91 2.41 -0.06
Be 0.13 2.46 0.05
O -1.61 2.41 -0.02
Be -3.19 2.46 -0.07
O -3.59 1.13 0.04
Be -3.63 -0.53 -0.03
O -3.64 -2.43 -1.82
Be -3.67 -2.33 -3.64
O -3.54 2.45 -1.84
Be -3.55 2.35 -3.70
O 3.63 -2.37 -1.87
Be 3.62 -2.45 -3.72
O 3.63 2.47 -1.85
Be 3.74 2.35 -3.68

Relaxed: Be11O11
Energy released: 3850 kJ/mol, ±2%

Relaxed positions (Å):
O -2.82 -1.79 1.60
Be -1.60 -2.52 1.62
O -0.30 -3.08 1.52
Be 0.96 -2.86 0.89
O 2.13 -2.50 0.17
Be 2.72 -1.63 -0.79
O 2.67 -0.11 -1.18
Be 1.70 0.89 -1.81
O 0.62 1.83 -1.39
Be -0.38 2.29 -0.37
O -1.12 2.51 0.96
Be -2.40 1.80 0.10
O -3.33 0.80 0.56
Be -3.21 -0.50 1.11
O -0.66 1.43 -3.75
Be -1.01 1.19 -5.14
O -1.72 2.29 -1.22
Be -0.71 1.87 -2.30
O 3.44 -1.91 -2.30
Be 2.74 -0.59 -2.68
O 1.82 0.40 -3.35
Be 0.69 0.71 -4.26